Enthalpies of homolysis, calculated (isolated molecules, 298.15 K, some bonds left out, machine-learned potential, ±2 kJ/mol):

CN=C(Cc1ccc([N+](=O)[O-])cc1)OC

bond: radicals formed; enthalpy of homolysis (kJ/mol)
C-H: CN=C(Cc1c[c]c([N+](=O)[O-])cc1)OC + [H] (hydrogen atom); 483
C-H: CN=C(Cc1[c]cc([N+](=O)[O-])cc1)OC + [H] (hydrogen atom); 474
C-H: [CH2]OC(Cc1ccc([N+](=O)[O-])cc1)=NC + [H] (hydrogen atom); 415
C-C: [CH2]C(=NC)OC + O=[N+]([O-])c1cc[c]cc1; 404
C-O: CN=[C]Cc1ccc([N+](=O)[O-])cc1 + C[O] (methoxy radical); 400
C-H: [CH2]N=C(Cc1ccc([N+](=O)[O-])cc1)OC + [H] (hydrogen atom); 374
C-H: CN=C([CH]c1ccc([N+](=O)[O-])cc1)OC + [H] (hydrogen atom); 355
C-C: CN=[C]OC + [CH2]c1ccc([N+](=O)[O-])cc1; 336
C-N: [CH3] (methyl radical) + COC(=[N])Cc1ccc([N+](=O)[O-])cc1; 331
C-N: CN=C(Cc1cc[c]cc1)OC + O=[N+][O-]; 310
C-O: CN=C([O])Cc1ccc([N+](=O)[O-])cc1 + [CH3] (methyl radical); 299

COCNC(=O)NCC(C)(C)C

N-H: COC[N]C(=O)NCC(C)(C)C + [H] (hydrogen atom); 436
N-H: COCNC(=O)[N]CC(C)(C)C + [H] (hydrogen atom); 433
C-H: [CH2]C(C)(C)CNC(=O)NCOC + [H] (hydrogen atom); 427
C-H: [CH2]OCNC(=O)NCC(C)(C)C + [H] (hydrogen atom); 406
C-H: CO[CH]NC(=O)NCC(C)(C)C + [H] (hydrogen atom); 404
C-N: COC[NH] + CC(C)(C)CN[C]=O; 400
C-N: COCN[C]=O + CC(C)(C)C[NH]; 398
C-H: COCNC(=O)N[CH]C(C)(C)C + [H] (hydrogen atom); 398
C-N: COCNC([NH])=O + [CH2]C(C)(C)C; 392
C-N: [CH2]OC + CC(C)(C)CNC([NH])=O; 384
C-C: COCNC(=O)NC[C](C)C + [CH3] (methyl radical); 369
C-O: [CH3] (methyl radical) + CC(C)(C)CNC(=O)NC[O]; 356
C-O: C[O] (methoxy radical) + [CH2]NC(=O)NCC(C)(C)C; 352
C-C: [CH2]NC(=O)NCOC + C[C](C)C (tert-butyl radical); 343

CC=Cc1ccc(C#N)cc1

C-C: CC=Cc1cc[c]cc1 + [C]#N; 563
C-C: [CH]=CC + N#Cc1cc[c]cc1; 492
C-H: CC=Cc1c[c]c(C#N)cc1 + [H] (hydrogen atom); 479
C-H: CC=Cc1[c]cc(C#N)cc1 + [H] (hydrogen atom); 475
C-H: C[C]=Cc1ccc(C#N)cc1 + [H] (hydrogen atom); 451
C-H: CC=[C]c1ccc(C#N)cc1 + [H] (hydrogen atom); 432
C-C: [CH3] (methyl radical) + [CH]=Cc1ccc(C#N)cc1; 427
C-H: [CH2]C=Cc1ccc(C#N)cc1 + [H] (hydrogen atom); 346

CC(=O)Nc1ccncc1C(C)(C)C

C-H: CC(=O)Nc1[c]cncc1C(C)(C)C + [H] (hydrogen atom); 471
C-H: CC(=O)Nc1c[c]ncc1C(C)(C)C + [H] (hydrogen atom); 451
C-H: CC(=O)Nc1ccn[c]c1C(C)(C)C + [H] (hydrogen atom); 437
C-N: CC([NH])=O + CC(C)(C)c1[c]ccnc1; 436
C-H: [CH2]C(C)(C)c1cnccc1NC(C)=O + [H] (hydrogen atom); 411
C-H: [CH2]C(=O)Nc1ccncc1C(C)(C)C + [H] (hydrogen atom); 410
N-H: CC(=O)[N]c1ccncc1C(C)(C)C + [H] (hydrogen atom); 403
C-C: CC(=O)Nc1[c]cncc1 + C[C](C)C (tert-butyl radical); 395
C-C: [CH3] (methyl radical) + CC(C)(C)c1cnccc1N[C]=O; 368
C-N: C[C]=O (acetyl radical) + CC(C)(C)c1cnccc1[NH]; 345
C-C: C[C](C)c1cnccc1NC(C)=O + [CH3] (methyl radical); 315

C=CC(N)C(=O)NCC1CC1

C-H: [CH]=CC(N)C(=O)NCC1CC1 + [H] (hydrogen atom); 464
C-H: C=[C]C(N)C(=O)NCC1CC1 + [H] (hydrogen atom); 462
N-H: C=CC(N)C(=O)[N]CC1CC1 + [H] (hydrogen atom); 460
C-H: C=CC(N)C(=O)NCC1[CH]C1 + [H] (hydrogen atom); 456
C-H: C=CC(N)C(=O)NC[C]1CC1 + [H] (hydrogen atom); 446
N-H: C=CC([NH])C(=O)NCC1CC1 + [H] (hydrogen atom); 424
C-N: C=CC(N)[C]=O + [NH]CC1CC1; 411
C-N: C=CC(N)C([NH])=O + [CH2]C1CC1; 403
C-H: C=CC(N)C(=O)N[CH]C1CC1 + [H] (hydrogen atom); 386
C-C: [CH2]NC(=O)C(N)C=C + [CH]1CC1; 385
C-C: [CH]=C (vinyl radical) + N[CH]C(=O)NCC1CC1; 352
C-H: C=C[C](N)C(=O)NCC1CC1 + [H] (hydrogen atom); 315
C-N: C=C[CH]C(=O)NCC1CC1 + [NH2] (amino radical); 301
C-C: C=C[CH]N + O=[C]NCC1CC1; 281

CN(C)C1CCN(Br)CC1

C-H: CN(C)C1[CH]CN(Br)CC1 + [H] (hydrogen atom); 421
C-H: CN(C)[C]1CCN(Br)CC1 + [H] (hydrogen atom); 384
C-H: [CH2]N(C)C1CCN(Br)CC1 + [H] (hydrogen atom); 383
C-N: C[N]C + BrN1CC[CH]CC1; 326
C-N: [CH3] (methyl radical) + C[N]C1CCN(Br)CC1; 323
Br-N: CN(C)C1CC[N]CC1 + [Br] (bromine atom); 205

CP(C)c1[nH]cc(C(=O)C2CC(N)S2)c1C#N

C-C: CP(C)c1[c]c(C(=O)C2CC(N)S2)c[nH]1 + [C]#N; 592
C-H: CP(C)c1[nH][c]c(C(=O)C2CC(N)S2)c1C#N + [H] (hydrogen atom); 510
C-C: CP(C)c1[nH]c[c]c1C#N + NC1CC([C]=O)S1; 452
N-H: CP(C)c1[nH]cc(C(=O)C2CC([NH])S2)c1C#N + [H] (hydrogen atom); 429
C-H: CP(C)c1[nH]cc(C(=O)C2[CH]C(N)S2)c1C#N + [H] (hydrogen atom); 426
C-H: [CH2]P(C)c1[nH]cc(C(=O)C2CC(N)S2)c1C#N + [H] (hydrogen atom); 414
C-P: C[P]C + N#Cc1[c][nH]cc1C(=O)C1CC(N)S1; 410
C-H: CP(C)c1[nH]cc(C(=O)C2C[C](N)S2)c1C#N + [H] (hydrogen atom); 397
N-H: CP(C)C1=C(C#N)C(C(=O)C2CC(N)S2)=C[N]1 + [H] (hydrogen atom); 394
C-N: CP(C)c1[nH]cc(C(=O)C2C[CH]S2)c1C#N + [NH2] (amino radical); 362
C-H: CP(C)c1[nH]cc(C(=O)[C]2CC(N)S2)c1C#N + [H] (hydrogen atom); 356
C-C: CP(C)c1[nH]cc([C]=O)c1C#N + NC1C[CH]S1; 341
C-P: [CH3] (methyl radical) + C[P]c1[nH]cc(C(=O)C2CC(N)S2)c1C#N; 298

CC(=O)CC=CN=[N+]=[N-]

C-H: CC(=O)C[C]=CN=[N+]=[N-] + [H] (hydrogen atom); 471
C-H: CC(=O)CC=[C]N=[N+]=[N-] + [H] (hydrogen atom); 457
C-C: [CH2]C(C)=O + [CH]=CN=[N+]=[N-]; 407
C-H: [CH2]C(=O)CC=CN=[N+]=[N-] + [H] (hydrogen atom); 403
C-N: [CH]=CCC(C)=O + [N]=[N+]=[N-]; 364
C-C: [CH3] (methyl radical) + [N-]=[N+]=NC=CC[C]=O; 355
C-H: CC(=O)[CH]C=CN=[N+]=[N-] + [H] (hydrogen atom); 327
C-C: C[C]=O (acetyl radical) + [CH2]C=CN=[N+]=[N-]; 277